**Bonds broken and formed, calculated (isolated molecules, 298.15 K, bond dissociation enthalpies in kcal/mol, from a machine-learned potential, ±0.5 kcal/mol)**

CC(C)c1cnc[nH]1 + O (water) → CC(C)O (2-propanol) + c1c[nH]cn1 (imidazole): ΔH 11.9 kcal/mol
  broken: C-C in CC(C)c1cnc[nH]1 109.1, O-H in O (water) 118.6
  formed: C-O in CC(C)O (2-propanol) 95.4, C-H in c1c[nH]cn1 (imidazole) 120.4